# Computed conformers (isolated molecules, atoms numbered as in the SMILES, hydrogens last, machine-learned potential, ±0.1 kcal/mol)

## O/N=C/[C@]1(Cl)CCC[C@H]2C[C@@]2(O[C@]23CCCCC[C@@H]2SCN3)CC1

conformer: shape | energy above the lowest (kcal/mol)
- 1: H25-O1-N2-C3 -180°; N2-C3-C4-Cl5 -127°; C10-C11-O12-C13 -150°; C11-O12-C13-C14 -98° | 0.00
- 2: H25-O1-N2-C3 -179°; N2-C3-C4-Cl5 -104°; C10-C11-O12-C13 69°; C11-O12-C13-C14 -62° | 1.61
- 3: H25-O1-N2-C3 179°; N2-C3-C4-Cl5 127°; C10-C11-O12-C13 -87°; C11-O12-C13-C14 -58° | 2.20
- 4: H25-O1-N2-C3 180°; N2-C3-C4-Cl5 3°; C10-C11-O12-C13 -160°; C11-O12-C13-C14 -87° | 2.47
- 5: H25-O1-N2-C3 -179°; N2-C3-C4-Cl5 -127°; C10-C11-O12-C13 69°; C11-O12-C13-C14 -67° | 2.68

## O/N=C/[C@]1(Cl)CCCS1

- 1: H10-O1-N2-C3 179°; N2-C3-C4-Cl5 117° | 0.00
- 2: H10-O1-N2-C3 179°; N2-C3-C4-Cl5 119° | 0.61
- 3: H10-O1-N2-C3 180°; N2-C3-C4-Cl5 -6° | 1.71

## O/N=C/[C@]1(Cl)CCc2c[nH]nc2NC1

- 1: H15-O1-N2-C3 -180°; N2-C3-C4-Cl5 103° | 0.00
- 2: H15-O1-N2-C3 179°; N2-C3-C4-Cl5 -110° | 0.60
- 3: H15-O1-N2-C3 -179°; N2-C3-C4-Cl5 121° | 0.62
- 4: H15-O1-N2-C3 -179°; N2-C3-C4-Cl5 -122° | 0.96
- 5: H15-O1-N2-C3 -179°; N2-C3-C4-Cl5 -126° | 1.10